Tautomers (computed, isolated molecules, 298.15 K, from a machine-learned potential, ±1.4 kJ/mol)

tautomer A,tautomer B,ΔH (A to B) (kJ/mol),ΔG (A to B) (kJ/mol)
OC1=CC(F)CN1,O=C1CC(F)CN1,-96.2,-96.9
OC1=NCC(F)C1,O=C1CC(F)CN1,-44.8,-45.8
CCC(Br)=C(O)O,CCC(Br)C(=O)O,-91.9,-90.2